Isomers of C6H11FO (computed, isolated molecules, 298.15 K, ±0.8 kJ/mol)

isomer: ΔH relative to the lowest isomer listed (kJ/mol)
- CC(C)[C@@H]1O[C@H]1CF: 0.0
- CC(C)[C@@H]1O[C@@H]1CF: 4.8